Isomers (computed, gas phase, 298.15 K, ±0.8 kJ/mol):

**C8H12NO2P**

isomer	relative enthalpy (kJ/mol)
CP(C)[C@H]1C=C[C@@H]([N+](=O)[O-])C=C1	0
CP(C)[C@H]1C=C[C@H]([N+](=O)[O-])C=C1	3

**C3H6ClNO**

isomer	relative enthalpy (kJ/mol)
CO[C@@H]1N[C@@H]1Cl	9
CO[C@@H]1N[C@H]1Cl	0